Isomers (calculated, gas phase, 298.15 K):

C9H15F3Si (±2 kJ/mol)

isomer	ΔH relative to the lowest isomer listed (kJ/mol)
C[Si](C)(C)/C(=C\C(F)(F)F)C1CC1	104
C[Si](C)(C)[C@@H]1CCC=C1C(F)(F)F	0

C6H7FO (±0.8 kJ/mol)

isomer	ΔH relative to the lowest isomer listed (kJ/mol)
C=C/C=C(/C)C(=O)F	8
C=C/C=C(\C)C(=O)F	0

C3H6N2O3 (±1.5 kJ/mol)

isomer	ΔH relative to the lowest isomer listed (kJ/mol)
NC[C@@H]1O[C@H]1[N+](=O)[O-]	527
CC(=O)CN[N+](=O)[O-]	452
O=CCNC[N+](=O)[O-]	448
O=[N+]([O-])[C@@H]1CNCO1	444
NCC(=O)C[N+](=O)[O-]	431
NC(=O)CCON=O	343
COC(=O)NC(N)=O	0

C10H6BrN (±2 kJ/mol)

isomer	ΔH relative to the lowest isomer listed (kJ/mol)
N#Cc1ccc([C@@H]2C=C2Br)cc1	123
C#Cc1ccc2c(Br)c[nH]c2c1	14
C#Cc1cccc2cc(Br)[nH]c12	9
C#Cc1c[nH]c2cc(Br)ccc12	3
C#Cc1cc2cccc(Br)c2[nH]1	0

C9H16ClFN2O (±1 kJ/mol)

isomer	ΔH relative to the lowest isomer listed (kJ/mol)
O[C@@H]1CNCN[C@@H]2[C@H]1[C@H](Cl)CC[C@@H]2F	14
O[C@@H]1CNCN[C@@H]2[C@@H]1[C@H](Cl)CC[C@@H]2F	4
O[C@@H]1CNCN[C@@H]2[C@@H]1[C@@H](Cl)CC[C@@H]2F	1
O[C@@H]1CNCN[C@@H]2[C@@H]1[C@@H](Cl)CC[C@H]2F	0

C4H8FN (±1.2 kJ/mol)

isomer	ΔH relative to the lowest isomer listed (kJ/mol)
CN(C)/C=C/F	79
FC[C@@H]1CCN1	72
C[C@@H]1N[C@H]1CF	68
N[C@@H]1C[C@@H]1CF	57
NC/C=C/CF	41
C=CN(C)CF	36
NCC/C=C\F	35
N[C@@H]1CC[C@H]1F	31
C=C[C@@H](N)CF	31
N/C=C\CCF	12
C/C(=C/N)CF	11
CCC/N=C\F	0

C5H8O3S (±1.7 kJ/mol)

isomer	ΔH relative to the lowest isomer listed (kJ/mol)
C#CCC(O)(O)[S@@](C)=O	208
C#CC[C@@H](O)S(C)(=O)=O	197
C[S@@](=O)C(=O)/C=C\CO	153
O=C(C[C@@H]1CO1)[C@@H](O)S	130
COCC(=S)C(=O)OC	115
CO[C@@H](O)/C=C/C(=O)S	76
CS[C@@H](O)C(=O)CC=O	46
COC(=O)/C=C/[C@@H](O)S	41
COC(=O)CC(=S)CO	40
CSC(=O)/C=C/C(O)O	29
CC(=O)[C@@H](O)C(=O)CS	8
O=C(O)CC(=S)CCO	0

C14H24ClNO3S (±4 kJ/mol)

isomer	ΔH relative to the lowest isomer listed (kJ/mol)
CCCOC(=O)[C@@]1(CCO)CC[C@@]2(Cl)[C@H](N)C[C@@]12SC	49
COC(=O)[C@@H]1CCS[C@@]2(N)CCC[C@](C)(Cl)OC[C@H]2C1	0